## Bond strengths (computed, gas phase, 298.15 K, some bonds left out, machine-learned potential, ±1.9 kJ/mol)

### Nc1cc(F)[nH]n1

bond  radicals formed                          bond dissociation enthalpy (kJ/mol)
C-N   [NH2] (amino radical) + Fc1c[c]n[nH]1    457
C-F   Nc1c[c][nH]n1 + [F] (fluorine atom)      537
N-H   [NH]c1cc(F)[nH]n1 + [H] (hydrogen atom)  381
C-H   Nc1[c]c(F)[nH]n1 + [H] (hydrogen atom)   511
N-H   NC1=N[N]C(F)=C1 + [H] (hydrogen atom)    372

### C#CCCC(=NC)OC

bond  radicals formed                          bond dissociation enthalpy (kJ/mol)
C-C   [C]#C + [CH2]CC(=NC)OC                   525
C-C   C#C[CH2] + [CH2]C(=NC)OC                 299
C-C   C#CC[CH2] + CN=[C]OC                     393
C-N   C#CCCC(=[N])OC + [CH3] (methyl radical)  330
C-O   C#CCC[C]=NC + C[O] (methoxy radical)     395
C-O   C#CCCC([O])=NC + [CH3] (methyl radical)  296
C-H   [C]#CCCC(=NC)OC + [H] (hydrogen atom)    558
C-H   C#C[CH]CC(=NC)OC + [H] (hydrogen atom)   373
C-H   C#CC[CH]C(=NC)OC + [H] (hydrogen atom)   386
C-H   C#CCCC(=N[CH2])OC + [H] (hydrogen atom)  374
C-H   C#CCCC(=NC)O[CH2] + [H] (hydrogen atom)  414

### C#CC1CCSC1

bond  radicals formed                      bond dissociation enthalpy (kJ/mol)
C-C   [C]#C + [CH]1CCSC1                   514
C-H   [C]#CC1CCSC1 + [H] (hydrogen atom)   558
C-H   C#C[C]1CCSC1 + [H] (hydrogen atom)   363
C-H   C#CC1[CH]CSC1 + [H] (hydrogen atom)  416
C-H   C#CC1C[CH]SC1 + [H] (hydrogen atom)  382
C-H   C#CC1[CH]SCC1 + [H] (hydrogen atom)  385

### NC(=O)C=O

bond  radicals formed                     bond dissociation enthalpy (kJ/mol)
C-N   [NH2] (amino radical) + O=[C]C=O    421
C-C   N[C]=O + [CH]=O (formyl radical)    327
N-H   [NH]C(=O)C=O + [H] (hydrogen atom)  491
C-H   NC(=O)[C]=O + [H] (hydrogen atom)   390

### Sc1coc(C2CC2)n1

bond  radicals formed                             bond dissociation enthalpy (kJ/mol)
C-S   [SH] (sulfanyl radical) + [c]1coc(C2CC2)n1  390
C-C   Sc1co[c]n1 + [CH]1CC1                       515
S-H   [S]c1coc(C2CC2)n1 + [H] (hydrogen atom)     327
C-H   Sc1[c]oc(C2CC2)n1 + [H] (hydrogen atom)     512
C-H   Sc1coc([C]2CC2)n1 + [H] (hydrogen atom)     419
C-H   Sc1coc(C2[CH]C2)n1 + [H] (hydrogen atom)    457

### COC(=O)C=CC(C)C

bond  radicals formed                             bond dissociation enthalpy (kJ/mol)
C-O   [CH3] (methyl radical) + CC(C)C=CC([O])=O   366
C-O   C[O] (methoxy radical) + CC(C)C=C[C]=O      416
C-C   CO[C]=O + [CH]=CC(C)C                       446
C-C   [CH]=CC(=O)OC + C[CH]C (isopropyl radical)  425
C-C   C[CH]C=CC(=O)OC + [CH3] (methyl radical)    300
C-H   [CH2]OC(=O)C=CC(C)C + [H] (hydrogen atom)   414
C-H   COC(=O)[C]=CC(C)C + [H] (hydrogen atom)     471
C-H   COC(=O)C=[C]C(C)C + [H] (hydrogen atom)     456
C-H   COC(=O)C=C[C](C)C + [H] (hydrogen atom)     335
C-H   [CH2]C(C)C=CC(=O)OC + [H] (hydrogen atom)   427

### NC(CS)CBr

bond  radicals formed                         bond dissociation enthalpy (kJ/mol)
C-N   [NH2] (amino radical) + SC[CH]CBr       351
C-C   N[CH]CBr + [CH2]S                       302
C-S   [CH2]C(N)CBr + [SH] (sulfanyl radical)  319
C-C   N[CH]CS + [CH2]Br                       346
C-Br  [CH2]C(N)CS + [Br] (bromine atom)       302
N-H   [NH]C(CS)CBr + [H] (hydrogen atom)      426
C-H   N[C](CS)CBr + [H] (hydrogen atom)       355
C-H   NC([CH]S)CBr + [H] (hydrogen atom)      387
S-H   NC(C[S])CBr + [H] (hydrogen atom)       365
C-H   NC([CH]Br)CS + [H] (hydrogen atom)      416

### Sc1cc(C2CC2)no1

bond  radicals formed                             bond dissociation enthalpy (kJ/mol)
C-S   [SH] (sulfanyl radical) + [c]1cc(C2CC2)no1  387
S-H   [S]c1cc(C2CC2)no1 + [H] (hydrogen atom)     326
C-H   Sc1[c]c(C2CC2)no1 + [H] (hydrogen atom)     509
C-H   Sc1cc(C2[CH]C2)no1 + [H] (hydrogen atom)    455